Distorted molecules, calculated positions (Å) and forces (eV/Å, ±0.009). Atoms in the order of the SMILES, hydrogens last

CC(=O)CCOC(=N)Cc1ccc(Cl)cc1

Energy above the relaxed shape: 2.273 eV

| atom | x (Å) | y (Å) | z (Å) | Fx (eV/Å) | Fy (eV/Å) | Fz (eV/Å) |
| --- | --- | --- | --- | --- | --- | --- |
| C1 | 2.198 | -0.693 | -1.084 | -1.075 | 1.242 | -2.712 |
| C2 | 2.245 | 0.314 | 0.039 | -0.636 | -0.705 | -2.659 |
| O3 | 2.343 | 1.493 | -0.161 | 0.254 | 0.980 | 0.121 |
| C4 | 2.138 | -0.301 | 1.341 | -1.919 | 1.445 | 2.557 |
| C5 | 1.474 | 0.695 | 2.326 | -0.758 | 0.100 | -0.170 |
| O6 | 0.105 | 1.046 | 1.886 | 0.930 | -1.684 | 0.216 |
| C7 | -0.803 | -0.001 | 2.053 | -2.300 | 10.609 | -7.011 |
| N8 | -0.654 | -0.933 | 2.701 | 1.548 | -8.704 | 6.467 |
| C9 | -2.051 | 0.426 | 1.169 | 1.413 | 2.734 | 4.934 |
| C10 | -1.729 | 0.338 | -0.170 | 0.366 | -2.937 | -7.062 |
| C11 | -2.178 | -0.879 | -0.885 | 1.512 | 3.099 | 1.374 |
| C12 | -1.826 | -1.063 | -2.186 | 0.404 | -1.838 | -3.693 |
| C13 | -1.046 | -0.129 | -2.911 | -0.508 | 0.553 | 1.633 |
| Cl14 | -0.690 | -0.383 | -4.599 | -0.034 | 0.101 | 0.635 |
| C15 | -0.637 | 1.071 | -2.230 | -0.339 | -3.159 | -4.117 |
| C16 | -0.955 | 1.258 | -0.975 | -2.568 | -1.362 | 4.784 |
| H17 | 1.182 | -1.160 | -1.243 | 0.891 | 0.538 | 0.572 |
| H18 | 2.477 | -0.253 | -2.115 | -0.356 | -0.444 | 1.792 |
| H19 | 2.879 | -1.455 | -0.858 | 0.950 | -1.362 | 0.256 |
| H20 | 3.112 | -0.493 | 1.679 | 1.488 | -0.506 | 0.639 |
| H21 | 1.558 | -1.199 | 1.369 | -0.121 | -0.667 | -0.324 |
| H22 | 2.000 | 1.647 | 2.323 | -0.057 | -0.125 | 0.061 |
| H23 | 1.364 | 0.289 | 3.333 | 0.355 | -0.027 | -0.146 |
| H24 | -1.477 | -1.504 | 2.826 | 0.145 | -0.260 | -0.237 |
| H25 | -2.246 | 1.503 | 1.458 | 0.050 | -1.103 | -0.115 |
| H26 | -2.854 | -0.167 | 1.482 | -1.301 | -0.860 | 0.194 |
| H27 | -2.743 | -1.622 | -0.397 | -0.624 | -0.620 | 0.652 |
| H28 | -2.137 | -2.024 | -2.792 | 0.502 | 1.979 | 1.464 |
| H29 | -0.114 | 1.759 | -2.803 | 0.961 | 1.323 | -0.702 |
| H30 | -0.723 | 2.124 | -0.454 | 0.824 | 1.662 | 0.594 |

NC[C@@H](O)[C@H](O)CCCl

Energy above the relaxed shape: 0.508 eV

| atom | x (Å) | y (Å) | z (Å) | Fx (eV/Å) | Fy (eV/Å) | Fz (eV/Å) |
| --- | --- | --- | --- | --- | --- | --- |
| N1 | -2.591 | -1.048 | -1.533 | -0.134 | 0.055 | -0.012 |
| C2 | -1.699 | 0.045 | -1.142 | -0.087 | 0.126 | 0.074 |
| C3 | -0.716 | -0.484 | -0.108 | -0.521 | -0.910 | -0.738 |
| O4 | -0.221 | -1.740 | -0.643 | 6.892 | 4.564 | 5.394 |
| C5 | 0.426 | 0.487 | 0.149 | 0.167 | -0.415 | -0.162 |
| O6 | 1.205 | 0.635 | -1.027 | 0.021 | -0.033 | -0.012 |
| C7 | 1.292 | 0.033 | 1.315 | -0.005 | 0.024 | 0.015 |
| C8 | 2.420 | 0.995 | 1.610 | -0.004 | 0.013 | 0.002 |
| Cl9 | 1.798 | 2.545 | 2.263 | -0.005 | -0.010 | -0.009 |
| H10 | -3.047 | -0.852 | -2.411 | -0.014 | 0.036 | 0.003 |
| H11 | -3.319 | -1.185 | -0.844 | -0.001 | 0.014 | -0.014 |
| H12 | -1.137 | 0.358 | -2.020 | 0.004 | 0.004 | 0.003 |
| H13 | -2.216 | 0.920 | -0.739 | -0.025 | 0.035 | -0.021 |
| H14 | -1.246 | -0.669 | 0.835 | 0.082 | -0.066 | -0.031 |
| H15 | -0.837 | -2.110 | -1.101 | -6.344 | -3.345 | -4.465 |
| H16 | 0.012 | 1.475 | 0.367 | -0.064 | -0.078 | -0.004 |
| H17 | 1.324 | -0.259 | -1.368 | 0.007 | 0.020 | -0.021 |
| H18 | 0.676 | -0.099 | 2.206 | 0.008 | -0.002 | -0.007 |
| H19 | 1.725 | -0.938 | 1.063 | 0.006 | -0.027 | -0.002 |
| H20 | 3.098 | 0.602 | 2.360 | 0.004 | -0.004 | 0.009 |
| H21 | 2.969 | 1.241 | 0.706 | 0.011 | -0.003 | 0.001 |

Nc1cc([C@@H]2CO2)on1

Energy above the relaxed shape: 6.006 eV

| atom | x (Å) | y (Å) | z (Å) | Fx (eV/Å) | Fy (eV/Å) | Fz (eV/Å) |
| --- | --- | --- | --- | --- | --- | --- |
| N1 | 1.467 | 2.325 | 1.549 | -0.231 | -23.972 | 6.208 |
| C2 | 0.648 | 1.487 | 0.762 | 3.372 | 5.581 | 1.806 |
| C3 | 0.830 | 0.245 | 0.407 | -2.254 | -6.836 | -2.078 |
| C4 | -0.152 | 0.111 | -0.615 | 4.865 | -8.529 | 4.055 |
| C5 | -0.647 | -1.161 | -1.187 | -3.820 | 2.220 | -5.176 |
| C6 | -1.724 | -2.154 | -0.559 | 3.006 | 7.072 | 8.131 |
| O7 | -0.456 | -2.408 | -0.832 | 6.227 | -3.744 | 1.447 |
| O8 | -0.596 | 1.161 | -0.953 | -3.276 | 7.279 | -2.003 |
| N9 | -0.031 | 2.139 | -0.080 | -3.418 | 2.805 | -2.614 |
| H10 | 2.254 | 1.605 | 1.816 | -1.471 | 3.565 | -0.359 |
| H11 | 1.508 | 3.096 | 1.357 | 1.814 | 18.960 | -4.724 |
| H12 | 1.133 | -0.685 | 0.828 | 0.826 | 0.021 | 0.735 |
| H13 | -0.776 | -1.077 | -2.407 | 0.206 | 0.106 | 2.955 |
| H14 | -2.247 | -2.645 | -1.154 | -5.828 | -3.802 | -4.583 |
| H15 | -1.915 | -1.958 | 0.680 | -0.019 | -0.727 | -3.800 |

C[Si](C)(C)CSCCCl

Energy above the relaxed shape: 2.414 eV

| atom | x (Å) | y (Å) | z (Å) | Fx (eV/Å) | Fy (eV/Å) | Fz (eV/Å) |
| --- | --- | --- | --- | --- | --- | --- |
| C1 | -0.001 | -2.489 | -0.663 | 3.729 | 0.028 | -1.070 |
| Si2 | 0.480 | -1.314 | 0.660 | 0.008 | 0.470 | 2.023 |
| C3 | -0.714 | -1.600 | 2.253 | 2.497 | 2.059 | -3.477 |
| C4 | 2.291 | -1.393 | 1.172 | 0.126 | -1.789 | -2.203 |
| C5 | 0.333 | 0.449 | 0.115 | -3.559 | -0.377 | 0.425 |
| S6 | -1.431 | 0.799 | -0.425 | 0.169 | -0.460 | 0.768 |
| C7 | -1.375 | 2.576 | -0.793 | -6.075 | -3.273 | -1.174 |
| C8 | -0.799 | 2.680 | -2.058 | 4.477 | 3.664 | -2.106 |
| Cl9 | -0.585 | 4.562 | -2.415 | -0.509 | -0.209 | -0.001 |
| H10 | -0.995 | -2.274 | -0.907 | -1.590 | -0.332 | -0.526 |
| H11 | 0.266 | -3.520 | -0.325 | -0.706 | 0.658 | -0.566 |
| H12 | 0.689 | -2.206 | -1.579 | -1.430 | -0.767 | 1.549 |
| H13 | -0.410 | -2.542 | 2.496 | -0.030 | -2.759 | 0.943 |
| H14 | -0.281 | -0.899 | 2.921 | -0.529 | 0.839 | 0.902 |
| H15 | -1.639 | -1.439 | 1.761 | -1.185 | 0.068 | 0.588 |
| H16 | 2.607 | -0.783 | 1.993 | 0.193 | 0.458 | 0.195 |
| H17 | 2.384 | -2.454 | 1.453 | 0.369 | 0.190 | 0.269 |
| H18 | 2.951 | -1.319 | 0.225 | -0.848 | 0.289 | 1.613 |
| H19 | 0.478 | 1.100 | 0.930 | 0.549 | 0.776 | 0.990 |
| H20 | 0.811 | 0.749 | -0.732 | 2.167 | 0.539 | -2.024 |
| H21 | -2.513 | 2.847 | -0.905 | 1.954 | -0.448 | 0.375 |
| H22 | -1.035 | 3.140 | -0.070 | 2.165 | 2.623 | 3.637 |
| H23 | 0.311 | 2.584 | -2.141 | -1.144 | -1.208 | 0.136 |
| H24 | -1.351 | 2.396 | -2.887 | -0.801 | -1.040 | -1.268 |

C#CCSCCl

Energy above the relaxed shape: 0.317 eV

| atom | x (Å) | y (Å) | z (Å) | Fx (eV/Å) | Fy (eV/Å) | Fz (eV/Å) |
| --- | --- | --- | --- | --- | --- | --- |
| C1 | 0.484 | -0.205 | -2.288 | 0.541 | 2.546 | 4.841 |
| C2 | 0.607 | 0.396 | -1.187 | -0.681 | -3.642 | -6.971 |
| C3 | 0.688 | 1.050 | 0.016 | 0.347 | 2.159 | 2.882 |
| S4 | -0.835 | 1.025 | 0.993 | -0.580 | 0.228 | 0.202 |
| C5 | -1.038 | -0.733 | 1.151 | 0.055 | 0.202 | -0.129 |
| Cl6 | 0.199 | -1.491 | 2.151 | 0.485 | -0.334 | 0.291 |
| H7 | 0.433 | -0.745 | -3.179 | -0.061 | -0.380 | -0.721 |
| H8 | 0.882 | 2.141 | -0.084 | 0.020 | -0.665 | -0.070 |
| H9 | 1.458 | 0.637 | 0.664 | 0.220 | -0.009 | -0.065 |
| H10 | -0.987 | -1.167 | 0.169 | 0.032 | -0.309 | -0.326 |
| H11 | -1.982 | -0.966 | 1.610 | -0.377 | 0.203 | 0.067 |

NC/C=C/C=C/C=C/O

Energy above the relaxed shape: 1.615 eV

| atom | x (Å) | y (Å) | z (Å) | Fx (eV/Å) | Fy (eV/Å) | Fz (eV/Å) |
| --- | --- | --- | --- | --- | --- | --- |
| N1 | -3.204 | -2.778 | 0.297 | 0.582 | 1.180 | 0.910 |
| C2 | -2.397 | -2.194 | -0.751 | -1.690 | 1.647 | 0.542 |
| C3 | -1.836 | -0.861 | -0.351 | 5.794 | -3.005 | -1.291 |
| C4 | -0.459 | -0.637 | -0.397 | -1.997 | 0.234 | 0.322 |
| C5 | 0.195 | 0.601 | 0.067 | -10.861 | -0.767 | 0.817 |
| C6 | 1.378 | 0.898 | -0.002 | 10.268 | 1.011 | -0.814 |
| C7 | 2.065 | 2.101 | 0.422 | -5.639 | 1.258 | 1.258 |
| C8 | 3.312 | 2.306 | 0.333 | 6.248 | 1.548 | 0.051 |
| O9 | 4.028 | 3.453 | 0.746 | -2.832 | 0.748 | 0.589 |
| H10 | -3.712 | -3.576 | 0.031 | -0.554 | -0.947 | -0.654 |
| H11 | -2.562 | -3.058 | 1.004 | 0.193 | -0.340 | 0.896 |
| H12 | -1.701 | -2.841 | -1.159 | 1.967 | -1.140 | -0.573 |
| H13 | -3.072 | -2.010 | -1.536 | -1.035 | 0.328 | -1.333 |
| H14 | -2.373 | -0.141 | 0.068 | -2.778 | 2.744 | 1.587 |
| H15 | 0.185 | -1.397 | -0.803 | 0.192 | -0.291 | -0.093 |
| H16 | -0.564 | 1.391 | 0.475 | 1.373 | -1.384 | -0.632 |
| H17 | 2.157 | 0.188 | -0.378 | -0.980 | 0.147 | 0.054 |
| H18 | 1.434 | 2.941 | 0.877 | 0.767 | -1.189 | -0.660 |
| H19 | 4.093 | 1.628 | -0.031 | -0.760 | -0.071 | -0.045 |
| H20 | 3.344 | 4.126 | 1.111 | 1.739 | -1.715 | -0.931 |